## Conformers of CC(C)CC(=O)Nc1cccc(O)c1 (calculated, isolated molecules, atoms numbered as in the SMILES, hydrogens last, ±0.4 kJ/mol)

conformer,shape,energy above the lowest (kJ/mol)
1,C1-C2-C4-C5 -62°; C2-C4-C5-O6 -51°; C4-C5-N7-C8 -179°; C5-N7-C8-C9 179°; C11-C12-O13-H28 -180°,0.0
2,C1-C2-C4-C5 -60°; C2-C4-C5-O6 103°; C4-C5-N7-C8 178°; C5-N7-C8-C9 -178°; C11-C12-O13-H28 179°,3.3
3,C1-C2-C4-C5 -174°; C2-C4-C5-O6 49°; C4-C5-N7-C8 -180°; C5-N7-C8-C9 -3°; C11-C12-O13-H28 -1°,3.8
4,C1-C2-C4-C5 65°; C2-C4-C5-O6 84°; C4-C5-N7-C8 176°; C5-N7-C8-C9 -173°; C11-C12-O13-H28 180°,5.0
5,C1-C2-C4-C5 -171°; C2-C4-C5-O6 40°; C4-C5-N7-C8 -176°; C5-N7-C8-C9 1°; C11-C12-O13-H28 -180°,6.7